Proton affinities, calculated (isolated molecules, 298.15 K, ±0.6 kcal/mol)

COc1nnc(CC2(O)CSCSC2N)c(Cl)n1:

ion formed                          atom  proton affinity (kcal/mol)
COc1nnc(CC2(O)CSCSC2[NH3+])c(Cl)n1  N     225.5
COc1n[nH+]c(CC2(O)CSCSC2N)c(Cl)n1   N     222.4
COc1nc(Cl)c(CC2(O)CSCSC2N)n[nH+]1   N     221.6
COc1nnc(CC2(O)CSCSC2N)c(Cl)[nH+]1   N     209.8
COc1nnc(CC2(O)CSC[SH+]C2N)c(Cl)n1   S     205.4
C[OH+]c1nnc(CC2(O)CSCSC2N)c(Cl)n1   O     181.3

COC(=O)CC=Cc1cccc(CN)c1:

ion formed                    atom  proton affinity (kcal/mol)
COC(=O)CC=Cc1cccc(C[NH3+])c1  N     235.9
COC(=[OH+])CC=Cc1cccc(CN)c1   O     208.5

COC(=O)NS(=O)(=O)c1ccccc1C=O:

ion formed                        atom  proton affinity (kcal/mol)
COC(=[OH+])NS(=O)(=O)c1ccccc1C=O  O     210.8
COC(=O)NS(=O)(=O)c1ccccc1C=[OH+]  O     210.6

O=CC1([N+](=O)[O-])CC1:

ion formed                  atom  proton affinity (kcal/mol)
O=[N+]([O-])C1(C=[OH+])CC1  O     189.3

Sc1ccnnc1:

ion formed      atom  proton affinity (kcal/mol)
Sc1cc[nH+]nc1   N     221.9
Sc1ccn[nH+]c1   N     218.4
[SH2+]c1ccnnc1  S     171.5